**Tautomers, computed (gas phase, 298.15 K, ±3 kJ/mol)**

tautomer A: tautomer B, ΔH (A to B) (kJ/mol), ΔG (A to B) (kJ/mol)
CC(=O)Oc1cnc(C(C)(C)C)cn1: C=C(O)Oc1cnc(C(C)(C)C)cn1, 93.9, 97.7